Proton affinities, computed (isolated molecules, 298.15 K, ±1.8 kJ/mol):

C=C(O)CC1CC1:

{"ion_formed": "C=C([OH2+])CC1CC1", "atom": "O", "proton_affinity_kj_per_mol": 781.9}

C=C(O)CC1CCC1:

{"ion_formed": "C=C([OH2+])CC1CCC1", "atom": "O", "proton_affinity_kj_per_mol": 769.7}

C=C(O)CC1CO1:

{"ion_formed": "C=C(O)CC1C[OH+]1", "atom": "O", "proton_affinity_kj_per_mol": 842.8}